# Computed conformers (gas phase, atoms numbered as in the SMILES, hydrogens last, machine-learned potential, ±0.004 eV)

## CNc1c(C(C)(C)C)cnnc1CCc1ccccc1NN

conformer: shape | relative energy (eV)
1: C1-N2-C3-C4 103°; C3-C4-C5-C6 -179°; N11-C12-C13-C14 81°; C12-C13-C14-C15 65°; C13-C14-C15-C16 85° | 0.000
2: C1-N2-C3-C4 110°; C3-C4-C5-C6 2°; N11-C12-C13-C14 66°; C12-C13-C14-C15 44°; C13-C14-C15-C16 76°; hydrogen bond N21-H···N11 2.18 Å | 0.024
3: C1-N2-C3-C4 -114°; C3-C4-C5-C6 180°; N11-C12-C13-C14 -46°; C12-C13-C14-C15 -66°; C13-C14-C15-C16 -10° | 0.110
4: C1-N2-C3-C4 98°; C3-C4-C5-C6 179°; N11-C12-C13-C14 100°; C12-C13-C14-C15 -55°; C13-C14-C15-C16 103° | 0.202
5: C1-N2-C3-C4 97°; C3-C4-C5-C6 62°; N11-C12-C13-C14 -11°; C12-C13-C14-C15 178°; C13-C14-C15-C16 102° | 0.213

## CNc1c(C(C)=O)ccc2c1C[C@@H]([Si](C)(C)C)CC2

1: C1-N2-C3-C4 133°; C3-C4-C5-C6 -175°; C12-C13-Si14-C15 70°; hydrogen bond N2-H···O7 1.80 Å | 0.000
2: C1-N2-C3-C4 -132°; C3-C4-C5-C6 173°; C12-C13-Si14-C15 -77°; hydrogen bond N2-H···O7 1.80 Å | 0.019
3: C1-N2-C3-C4 -115°; C3-C4-C5-C6 170°; C12-C13-Si14-C15 180°; hydrogen bond N2-H···O7 1.86 Å | 0.075
4: C1-N2-C3-C4 -101°; C3-C4-C5-C6 166°; C12-C13-Si14-C15 -172°; hydrogen bond N2-H···O7 1.91 Å | 0.107

## CNc1c(C(C)C)cc(/C=N/O)c2ccncc12

1: C1-N2-C3-C4 81°; C3-C4-C5-C6 -117°; C8-C9-C10-N11 -179°; C10-N11-O12-H32 -180° | 0.000
2: C1-N2-C3-C4 -106°; C3-C4-C5-C6 -82°; C8-C9-C10-N11 -19°; C10-N11-O12-H32 178° | 0.004
3: C1-N2-C3-C4 105°; C3-C4-C5-C6 -153°; C8-C9-C10-N11 -17°; C10-N11-O12-H32 178° | 0.007
4: C1-N2-C3-C4 110°; C3-C4-C5-C6 69°; C8-C9-C10-N11 -178°; C10-N11-O12-H32 180° | 0.048

## CNc1c(C(C)C)cc(/C=N\O)c2ccncc12

1: C1-N2-C3-C4 -101°; C3-C4-C5-C6 -111°; C8-C9-C10-N11 33°; C10-N11-O12-H32 176° | 0.000
2: C1-N2-C3-C4 80°; C3-C4-C5-C6 -117°; C8-C9-C10-N11 35°; C10-N11-O12-H32 176° | 0.005
3: C1-N2-C3-C4 82°; C3-C4-C5-C6 -117°; C8-C9-C10-N11 122°; C10-N11-O12-H32 -178° | 0.039
4: C1-N2-C3-C4 81°; C3-C4-C5-C6 -118°; C8-C9-C10-N11 -123°; C10-N11-O12-H32 178° | 0.040